Calculated tautomers (isolated molecules, 298.15 K, ±0.5 kcal/mol):

tautomer A      tautomer B      ΔH (A to B) (kcal/mol)  ΔG (A to B) (kcal/mol)  B at equilibrium (%)
C=C(O)NCCCCCCN  CC(=O)NCCCCCCN  -28.1                   -27.9                   >99
CC(O)=NCCCCCCN  CC(=O)NCCCCCCN  -16.5                   -15.0                   >99
C=C(O)NCCCCCCO  CC(=O)NCCCCCCO  -27.1                   -26.2                   >99
CC(O)=NCCCCCCO  CC(=O)NCCCCCCO  -15.3                   -13.4                   >99